# Bond dissociation enthalpies, computed (isolated molecules, 298.15 K, machine-learned potential, ±0.6 kcal/mol)

## O=C1CC(Cc2ccccc2)CN1CO

bond	radicals formed	bond dissociation enthalpy (kcal/mol)
C-H	O=C1CC(Cc2cc[c]cc2)CN1CO + [H]	113.1
C-H	O=C1CC(Cc2c[c]ccc2)CN1CO + [H]	112.7
C-H	O=C1CC(Cc2[c]cccc2)CN1CO + [H]	112.4
O-H	[O]CN1CC(Cc2ccccc2)CC1=O + [H]	106.9
C-C	[CH2]C1CC(=O)N(CO)C1 + [c]1ccccc1	103.4
C-H	O=C1C[C](Cc2ccccc2)CN1CO + [H]	97.2
C-N	O=C1CC(Cc2ccccc2)C[N]1 + [CH2]O	96.4
C-H	O=C1[CH]C(Cc2ccccc2)CN1CO + [H]	94.9
C-H	O=C1CC(Cc2ccccc2)[CH]N1CO + [H]	93.4
C-H	O=C1CC(Cc2ccccc2)CN1[CH]O + [H]	91.5
C-O	[CH2]N1CC(Cc2ccccc2)CC1=O + [OH]	91.1
C-H	O=C1CC([CH]c2ccccc2)CN1CO + [H]	88.8
C-C	O=C1C[CH]CN1CO + [CH2]c1ccccc1	76.5

## O=C1CC(Cc2ccccc2)CN1F

bond	radicals formed	bond dissociation enthalpy (kcal/mol)
C-H	O=C1CC(Cc2cc[c]cc2)CN1F + [H]	113.1
C-H	O=C1CC(Cc2c[c]ccc2)CN1F + [H]	112.7
C-H	O=C1CC(Cc2[c]cccc2)CN1F + [H]	112.5
C-C	[CH2]C1CC(=O)N(F)C1 + [c]1ccccc1	103.6
C-H	O=C1C[C](Cc2ccccc2)CN1F + [H]	97.7
C-H	O=C1CC(Cc2ccccc2)[CH]N1F + [H]	95.8
C-H	O=C1[CH]C(Cc2ccccc2)CN1F + [H]	95.0
C-H	O=C1CC([CH]c2ccccc2)CN1F + [H]	89.0
C-C	O=C1C[CH]CN1F + [CH2]c1ccccc1	77.5
F-N	O=C1CC(Cc2ccccc2)C[N]1 + [F]	70.6

## O=C1CC(Cc2ccccc2)CN1O

bond	radicals formed	bond dissociation enthalpy (kcal/mol)
C-H	O=C1CC(Cc2cc[c]cc2)CN1O + [H]	113.1
C-H	O=C1CC(Cc2c[c]ccc2)CN1O + [H]	112.7
C-H	O=C1CC(Cc2[c]cccc2)CN1O + [H]	112.5
C-C	[CH2]C1CC(=O)N(O)C1 + [c]1ccccc1	103.5
C-H	O=C1C[C](Cc2ccccc2)CN1O + [H]	97.5
C-H	O=C1[CH]C(Cc2ccccc2)CN1O + [H]	94.7
C-H	O=C1CC(Cc2ccccc2)[CH]N1O + [H]	93.4
C-H	O=C1CC([CH]c2ccccc2)CN1O + [H]	89.1
O-H	[O]N1CC(Cc2ccccc2)CC1=O + [H]	79.9
C-C	O=C1C[CH]CN1O + [CH2]c1ccccc1	77.1
N-O	O=C1CC(Cc2ccccc2)C[N]1 + [OH]	69.9

## O=C1CC(Cc2ccccc2)CN1[N+](=O)[O-]

bond	radicals formed	bond dissociation enthalpy (kcal/mol)
C-H	O=C1CC(Cc2cc[c]cc2)CN1[N+](=O)[O-] + [H]	113.2
C-H	O=C1CC(Cc2c[c]ccc2)CN1[N+](=O)[O-] + [H]	112.8
C-H	O=C1CC(Cc2[c]cccc2)CN1[N+](=O)[O-] + [H]	112.5
C-C	[CH2]C1CC(=O)N([N+](=O)[O-])C1 + [c]1ccccc1	103.8
C-H	O=C1C[C](Cc2ccccc2)CN1[N+](=O)[O-] + [H]	97.3
C-H	O=C1CC(Cc2ccccc2)[CH]N1[N+](=O)[O-] + [H]	95.8
C-H	O=C1[CH]C(Cc2ccccc2)CN1[N+](=O)[O-] + [H]	94.9
C-H	O=C1CC([CH]c2ccccc2)CN1[N+](=O)[O-] + [H]	89.2
C-C	O=C1C[CH]CN1[N+](=O)[O-] + [CH2]c1ccccc1	77.3
N-N	O=C1CC(Cc2ccccc2)C[N]1 + O=[N+][O-]	47.0